**Bond lengths and angles, computed (isolated molecules, atoms numbered as in the SMILES, hydrogens last)**

CC#CCC(=N)P(C)C:

bond: length (Å)
C1-C2: 1.460
C2#C3: 1.207
C3-C4: 1.458
C4-C5: 1.526
C5=N6: 1.273
C5-P7: 1.837
P7-C8: 1.827
P7-C9: 1.843

angle: value (degrees)
C1-C2-C3: 178.9
C2-C3-C4: 176.5
C3-C4-C5: 113.2
C4-C5-N6: 125.0
C4-C5-P7: 115.4
N6-C5-P7: 119.4
C5-P7-C8: 99.7
C5-P7-C9: 99.4
C8-P7-C9: 100.2

CC(=N)B(O)O:

bond: length (Å)
C1-C2: 1.499
C2=N3: 1.283
C2-B4: 1.588
B4-O5: 1.352
B4-O6: 1.358

angle: value (degrees)
C1-C2-N3: 124.8
C1-C2-B4: 121.5
N3-C2-B4: 113.8
C2-B4-O5: 118.8
C2-B4-O6: 119.5
O5-B4-O6: 121.7

CC(=N)C(C)C:

bond: length (Å)
C1-C2: 1.506
C2=N3: 1.276
C2-C4: 1.511
C4-C5: 1.526
C4-C6: 1.528

angle: value (degrees)
C1-C2-N3: 124.3
C1-C2-C4: 117.8
N3-C2-C4: 117.9
C2-C4-C5: 112.0
C2-C4-C6: 110.7
C5-C4-C6: 110.8